Conformers (computed, gas phase, atoms numbered as in the SMILES, hydrogens last, from a machine-learned potential, ±0.1 kcal/mol)

**CSc1cccnc1Cc1ccccc1**

conformer: shape, relative energy (kcal/mol)
1: C1-S2-C3-C4 84°; N7-C8-C9-C10 -104°; C8-C9-C10-C11 51°, 0.00
2: C1-S2-C3-C4 96°; N7-C8-C9-C10 85°; C8-C9-C10-C11 -72°, 1.62
3: C1-S2-C3-C4 -84°; N7-C8-C9-C10 -94°; C8-C9-C10-C11 -117°, 1.67

**CSc1ncccc1NC(C)=O**

1: C1-S2-C3-N4 10°; C7-C8-N9-C10 16°; C8-N9-C10-C11 180°, 0.00
2: C1-S2-C3-N4 11°; C7-C8-N9-C10 13°; C8-N9-C10-C11 -178°, 0.01
3: C1-S2-C3-N4 0°; C7-C8-N9-C10 2°; C8-N9-C10-C11 177°, 0.12
4: C1-S2-C3-N4 -5°; C7-C8-N9-C10 -54°; C8-N9-C10-C11 1°, 2.96
5: C1-S2-C3-N4 -113°; C7-C8-N9-C10 48°; C8-N9-C10-C11 -8°, 7.15

**Cc1cccnc1C(=O)O**

1: N6-C7-C8-O9 180°; C7-C8-O10-H17 0°; hydrogen bond O10-H···N6 1.91 Å, 0.00
2: N6-C7-C8-O9 179°; C7-C8-O10-H17 180°, 4.81
3: N6-C7-C8-O9 43°; C7-C8-O10-H17 179°, 6.95

**Cc1cccnc1CO**

1: N6-C7-C8-O9 0°; C7-C8-O9-H18 0°; hydrogen bond O9-H···N6 1.96 Å, 0.00
2: N6-C7-C8-O9 -102°; C7-C8-O9-H18 61°, 2.84
3: N6-C7-C8-O9 119°; C7-C8-O9-H18 -178°, 4.44